Geometry (calculated, isolated molecules, Å, at the energy minimum)

32
C14H17N
C 2.131 2.701 2.138
C 2.305 1.061 0.407
H 3.320 1.678 -1.376
N 3.840 4.212 -0.768
H -0.081 0.049 0.117
H -2.832 -3.611 -0.238
H 2.163 0.052 0.048
C 3.222 3.272 0.060
H 4.433 3.810 -1.474
C -2.583 -2.889 -1.012
C 1.150 0.465 2.564
H -2.850 -2.336 -3.042
C 2.975 1.975 -0.394
H -5.196 -3.204 -3.247
H -5.134 -3.771 -1.580
C -4.747 -3.023 -2.272
C -0.318 -0.672 0.891
C 2.794 3.622 1.342
C -1.154 -1.688 0.595
H -5.072 -2.044 -1.920
H 1.388 0.549 3.618
H 2.982 4.622 1.713
C 1.851 1.408 1.684
C -1.754 -1.879 -0.707
H 4.312 4.949 -0.273
H -1.506 -1.152 -1.474
H -1.399 -2.414 1.365
H -0.143 -1.113 2.990
H -2.930 -4.064 -2.748
C 0.244 -0.469 2.208
H 1.814 2.992 3.131
C -3.223 -3.089 -2.347

Structure: CC/C=C/C=C/C=C\c1ccc(N)cc1

32
C14H17N
C 0.882 -1.558 -0.583
C 0.865 0.673 0.522
H -5.800 1.709 2.529
C -1.434 2.352 2.879
N -5.071 1.810 3.216
H 0.393 -2.522 -0.673
H 4.263 -1.230 -2.829
H -2.031 0.657 0.021
H -0.631 2.823 3.431
H 4.456 -2.387 -5.051
C -2.724 2.405 3.382
H 2.837 -1.716 -4.834
C 0.318 -0.637 0.229
C 2.603 -2.358 -2.139
H -0.599 -0.908 0.737
C 0.244 1.663 1.197
H -5.262 2.573 3.844
H -2.918 2.907 4.322
H 4.579 -2.946 -2.643
H 2.593 -0.429 -1.338
H 0.832 2.543 1.434
C -3.505 1.178 1.473
C 2.088 -1.388 -1.369
C 3.832 -2.221 -2.977
C 3.545 -2.454 -4.459
C -3.779 1.812 2.686
H 2.090 -3.316 -2.180
H 1.888 0.858 0.222
C -1.140 1.692 1.680
C -2.210 1.123 0.980
H -4.315 0.733 0.909
H 3.112 -3.441 -4.618

Structure: CC/C=C/C=C\C=C/c1ccc(N)cc1

32
C14H17N
C 0.673 -2.844 -0.359
N -1.700 5.813 -1.643
H -0.020 -2.314 -2.259
H -0.097 1.954 0.154
C -0.501 0.272 -1.996
H 1.265 -3.858 5.293
H 1.777 -2.175 3.500
H 0.183 -0.147 -0.051
C 1.035 -2.560 1.015
C 1.480 -3.496 1.866
H 2.888 -3.532 3.456
C -0.027 -0.546 -1.035
C 0.207 -1.953 -1.263
H -2.042 4.243 -3.761
C -0.778 1.699 -1.876
H -0.708 -0.161 -2.971
H -0.611 4.336 0.272
C -1.613 3.741 -2.903
H 1.567 -4.521 1.514
H -1.169 6.331 -0.963
H -0.082 -3.723 4.158
C 0.960 -4.025 4.261
H -1.529 1.844 -3.879
H 0.944 -1.540 1.372
C 1.846 -3.244 3.293
C -1.359 4.464 -1.738
H 0.792 -3.873 -0.677
C -1.325 2.386 -2.964
H 1.018 -5.095 4.062
C -0.526 2.439 -0.712
C -0.811 3.790 -0.641
H -1.739 6.296 -2.525

Structure: CC/C=C/C=C\C=C\c1ccc(N)cc1